Calculated enthalpies of isomers (gas phase, 298.15 K)

C8H12N2O2S2 (±0.6 kcal/mol):

| isomer | enthalpy above the lowest of these (kcal/mol) |
| --- | --- |
| C[S@@](=O)[C@H](N)C(=O)NCc1cccs1 | 1.3 |
| CSCNS(=O)(=O)c1cccc(N)c1 | 0.0 |

C16H32N2O2S3 (±0.3 kcal/mol):

| isomer | enthalpy above the lowest of these (kcal/mol) |
| --- | --- |
| CC[C@@]1(SCN2[C@H](CN)SCCC[C@@H]2[C@@H](C)O)COC[C@@H]1SC | 2.6 |
| CC[C@@]1(SCN2[C@@H](CN)SCCC[C@H]2[C@@H](C)O)COC[C@@H]1SC | 1.6 |
| CC[C@@]1(SCN2[C@@H]([C@H](C)O)CCCS[C@@H]2CN)COC[C@H]1SC | 0.3 |
| CC[C@@]1(SCN2[C@@H](CN)SCCC[C@H]2[C@H](C)O)COC[C@@H]1SC | 0.0 |

C13H26N4O4S (±0.9 kcal/mol):

| isomer | enthalpy above the lowest of these (kcal/mol) |
| --- | --- |
| N[C@@H]1CCNCN[C@@H](S(=O)(=O)N[C@]23CC[C@H]2COCOC3)C1 | 13.3 |
| CS(=O)(=O)[C@@H]1NC[C@@H](NO)C[C@H]1C(=O)N[C@@H]1CCCNCC1 | 0.0 |

C4H10BClO4S (±0.5 kcal/mol):

| isomer | enthalpy above the lowest of these (kcal/mol) |
| --- | --- |
| CS(=O)(=O)[C@@H](Cl)CCB(O)O | 4.7 |
| CS(=O)(=O)CC[C@@H](Cl)B(O)O | 0.0 |

C7H9N3O2 (±0.5 kcal/mol):

| isomer | enthalpy above the lowest of these (kcal/mol) |
| --- | --- |
| CC(C)c1ccc([N+](=O)[O-])nn1 | 90.4 |
| CC(C)c1nccc([N+](=O)[O-])n1 | 66.2 |
| Cc1cnccc1[C@@H](N)[N+](=O)[O-] | 63.1 |
| Cc1nc(/C=C/C(=O)O)nn1C | 0.0 |

C13H25N3 (±0.3 kcal/mol):

| isomer | enthalpy above the lowest of these (kcal/mol) |
| --- | --- |
| CC(C)(C)[C@@H]1CNCN1/C=N\C1CCCC1 | 5.3 |
| CC(C)(C)[C@@H]1CNCN1/C=N/C1CCCC1 | 0.0 |

C5H9F2NOS (±0.2 kcal/mol):

| isomer | enthalpy above the lowest of these (kcal/mol) |
| --- | --- |
| CO/C(CC(F)F)=N\CS | 3.4 |
| CO/C(CC(F)F)=N/CS | 0.0 |

C10H10BNO6 (±0.3 kcal/mol):

| isomer | enthalpy above the lowest of these (kcal/mol) |
| --- | --- |
| O=C(/C=C(/O)B(O)O)Cc1ccc([N+](=O)[O-])cc1 | 1.9 |
| O=C(/C=C(\O)B(O)O)Cc1ccc([N+](=O)[O-])cc1 | 0.0 |